Computed geometry (gas phase, Å, at the energy minimum)

**CC#C[C@H]1CC[C@@H](c2cccs2)C1=O, C12H12OS**

Rotational constants (GHz): 0.883, 0.509, 0.394

26
CC#C[C@H]1CC[C@@H](c2cccs2)C1=O
C 1.124 -1.236 0.440
O 1.283 -2.278 -0.133
C 2.166 -0.115 0.583
C -3.174 -0.707 -1.312
H -0.313 0.762 2.711
H -4.322 -2.318 -0.455
H -2.415 -2.572 1.349
H 2.013 3.262 -2.609
H -0.141 1.338 1.054
H 2.036 0.003 2.730
C 2.018 0.756 -0.582
H 1.862 1.816 -3.609
C -1.390 -0.943 0.391
C -3.436 -1.705 -0.419
C 0.182 0.573 1.761
H -0.227 -1.535 2.028
H 3.167 -0.539 0.630
C 1.790 1.460 -1.536
H -3.773 -0.385 -2.146
C 1.515 2.298 -2.698
H 2.120 1.592 1.959
C -0.147 -0.819 1.205
H 0.444 2.473 -2.791
C -2.409 -1.839 0.555
S -1.684 0.069 -0.976
C 1.711 0.589 1.869

**CC(=O)[C@H]1CC[C@H](Br)C1=O, C7H9BrO2**

Rotational constants (GHz): 2.173, 0.543, 0.479

19
CC(=O)[C@H]1CC[C@H](Br)C1=O
H 0.537 -0.608 -1.534
C 0.653 1.027 -0.154
C -0.534 1.926 0.167
H -2.654 1.426 0.281
H -0.314 2.643 0.949
C -1.412 -0.188 -0.570
H -1.753 0.083 -1.567
H -1.913 -1.101 -0.258
H -1.596 0.593 1.432
Br -0.832 2.980 -1.455
H 2.316 -2.412 1.178
C 2.020 -1.821 0.317
H 2.672 -0.956 0.193
C 0.599 -1.365 0.469
C 0.107 -0.351 -0.566
H 2.102 -2.423 -0.589
C -1.678 0.965 0.408
O -0.130 -1.750 1.354
O 1.812 1.332 -0.054

**CC(=O)[C@H]1CC[C@H]([C@H]2CO2)C1=O, C9H12O3**

Rotational constants (GHz): 1.837, 0.700, 0.593

24
CC(=O)[C@H]1CC[C@H]([C@H]2CO2)C1=O
H -2.639 -1.858 0.446
C -1.770 -1.607 -0.155
C -1.416 -0.139 -0.159
H -2.002 -3.407 -1.393
H -1.382 1.496 1.254
H -1.987 -0.010 1.951
O 0.233 0.003 -1.944
C 2.538 1.934 -0.854
H 2.225 1.449 -1.778
O -0.676 -2.519 0.011
H 0.551 0.697 2.454
H 3.468 1.459 -0.538
H 2.704 2.996 -1.005
H 0.262 -0.975 1.938
H -2.149 0.400 -0.760
C 0.188 0.070 1.644
H -0.846 -2.146 -2.077
C -0.027 0.040 -0.766
H 1.814 -0.399 0.217
C -1.400 -2.523 -1.229
C 1.502 1.720 0.211
C -1.259 0.413 1.260
O 1.082 2.614 0.911
C 0.983 0.291 0.361